Bonds broken and formed (computed, gas phase, 298.15 K, bond dissociation enthalpies in kcal/mol, ±0.5 kcal/mol)

CC(=O)CCc1ccncc1 + BrBr → Br + CC(=O)CC(Br)c1ccncc1: ΔH -10.7 kcal/mol
  broken: H-C in CC(=O)CCc1ccncc1 89.1, Br-Br in BrBr 46.0
  formed: H-Br in Br 87.2, C-Br in CC(=O)CC(Br)c1ccncc1 58.6

CC(=O)NCCCC#N + O → N#CO + CCCNC(C)=O: ΔH 22.0 kcal/mol
  broken: C-C in CC(=O)NCCCC#N 122.4, O-H in O 118.6
  formed: C-O in N#CO 117.6, C-H in CCCNC(C)=O 101.4

CC(=O)NCCCO + S → CC(=O)NS + CCCO: ΔH 14.0 kcal/mol
  broken: N-C in CC(=O)NCCCO 97.2, S-H in S 90.9
  formed: N-S in CC(=O)NS 72.6, C-H in CCCO 101.5

CC(=O)NCCCl + N → NCCCl + CC(N)=O: ΔH 5.7 kcal/mol
  broken: C-N in CC(=O)NCCCl 96.3, N-H in N 107.2
  formed: C-N in NCCCl 86.2, N-H in CC(N)=O 111.6